Calculated reaction enthalpies from bond strengths (isolated molecules, 298.15 K, bond dissociation enthalpies in kJ/mol, ±2 kJ/mol):

CC(=O)OCOC(=O)C(O)O + [H][H] (hydrogen) → CC(=O)OCOC(=O)CO + O (water); broken C-O in CC(=O)OCOC(=O)C(O)O 356.1, H-H in [H][H] (hydrogen) 435.4; formed C-H in CC(=O)OCOC(=O)CO 356.6, O-H in O (water) 496.4; ΔH 791.5 - 853.0 = -61.5 kJ/mol

CC(=O)OCOC(=O)C(O)OC(C)=O + Br (hydrogen bromide) → CC(=O)OBr + CC(=O)OCOC(=O)CO; broken O-C in CC(=O)OCOC(=O)C(O)OC(C)=O 322.0, Br-H in Br (hydrogen bromide) 364.7; formed O-Br in CC(=O)OBr 177.8, C-H in CC(=O)OCOC(=O)CO 356.6; ΔH 686.7 - 534.4 = 152.3 kJ/mol

CC(C)(C)C(O)C(=O)OCC(N)=O + Cl (hydrogen chloride) → CC(C)(C)C(O)(Cl)C(=O)OCC(N)=O + [H][H] (hydrogen); broken C-H in CC(C)(C)C(O)C(=O)OCC(N)=O 351.9, Cl-H in Cl (hydrogen chloride) 431.1; formed C-Cl in CC(C)(C)C(O)(Cl)C(=O)OCC(N)=O 295.1, H-H in [H][H] (hydrogen) 435.4; ΔH 783.0 - 730.5 = 52.5 kJ/mol

CC(C)(C)C(O)C(=O)OCCO + CCl (chloromethane) → CC(O)COC(=O)C(O)C(C)(C)C + Cl (hydrogen chloride); broken C-H in CC(C)(C)C(O)C(=O)OCCO 382.8, C-Cl in CCl (chloromethane) 349.7; formed C-C in CC(O)COC(=O)C(O)C(C)(C)C 347.3, H-Cl in Cl (hydrogen chloride) 431.1; ΔH 732.5 - 778.4 = -45.9 kJ/mol

CC(C)(C)C(O)C(=O)OCCc1ccccc1 + CCl (chloromethane) → CC (ethane) + CC(C)(Cl)C(O)C(=O)OCCc1ccccc1; broken C-C in CC(C)(C)C(O)C(=O)OCCc1ccccc1 364.6, C-Cl in CCl (chloromethane) 349.7; formed C-C in CC (ethane) 376.5, C-Cl in CC(C)(Cl)C(O)C(=O)OCCc1ccccc1 352.3; ΔH 714.3 - 728.8 = -14.5 kJ/mol

CC(C)(C)C(O)C(=O)OCO + Br (hydrogen bromide) → O=C(OCO)C(O)Br + CC(C)C (isobutane); broken C-C in CC(C)(C)C(O)C(=O)OCO 301.7, Br-H in Br (hydrogen bromide) 364.7; formed C-Br in O=C(OCO)C(O)Br 229.6, C-H in CC(C)C (isobutane) 404.9; ΔH 666.4 - 634.5 = 31.9 kJ/mol